Electron affinities of radicals (calculated, isolated molecules, 298.15 K, ±0.5 kcal/mol):

radical,anion,electron affinity (kcal/mol)
C=CCSC[N]C(C)=O,C=CCSC[N-]C(C)=O,68.3
[CH2]C(=O)NCSCC=C,C=CCSCNC([CH2-])=O,44.2